## Computed molecules in contact (gas phase, best geometry found, against the relaxed molecules far apart, ±0.4 kJ/mol)

pair                                             energy gained on contact (kJ/mol)  closest contact
N[C@@H]1CCCO1 with pyridine, c1ccncc1            23.6                               H···N 2.20 Å
CO[C@@H]1CCO1 with hydrogen fluoride, F          45.1                               O···H 1.63 Å
acetylene, C#C with nitrogen, N#N                3.0                                H···N 2.66 Å
methanol, CO with benzonitrile, N#Cc1ccccc1      21.4                               H···N 2.06 Å
C=C(C)[C@@H](C)F with benzonitrile, N#Cc1ccccc1  18.9                               F···H 2.26 Å
ethanol, CCO with naphthalene, c1ccc2ccccc2c1    22.2                               H···C 2.56 Å
N#CCC(O)O with furan, c1ccoc1                    26.4                               H···O 1.94 Å
Br[C@@H]1C=CCC1 with fluoroform, FC(F)F          14.6                               H···F 2.64 Å
acetone, CC(C)=O with hydroxylamine, NO          30.2                               O···H 1.87 Å
methanol, CO with ammonia, N                     28.0                               H···N 1.96 Å
dimethyl sulfone, CS(C)(=O)=O with butane, CCCC  13.2                               H···H 2.35 Å
O=C=C[SiH3] with hydrogen fluoride, F            22.3                               O···H 1.88 Å